Deprotonation enthalpies of O=C(CO)C(O)CF, calculated (isolated molecules, 298.15 K, ±0.5 kcal/mol)

{"ion_formed": "O=C(CO)[C-](O)CF", "atom": "C", "deprotonation_enthalpy_kcal_per_mol": 344.0}
{"ion_formed": "O=C([CH-]O)C(O)CF", "atom": "C", "deprotonation_enthalpy_kcal_per_mol": 347.6}
{"ion_formed": "O=C(CO)C([O-])CF", "atom": "O", "deprotonation_enthalpy_kcal_per_mol": 348.1}